Isomers, calculated (gas phase, 298.15 K, machine-learned potential, ±1.4 kJ/mol)

C11H13N7O4S

isomer: enthalpy above the lowest of these (kJ/mol)
- O=C(Nc1nnno1)[C@H]1CNC[C@H]1S(=O)(=O)Nc1ccccn1: 15
- O=C(Nc1nnno1)[C@H]1CNC[C@@H]1S(=O)(=O)Nc1ccccn1: 0

C16H22N2O

- c1ccc(CO[C@H]2CC[C@H]3CC[C@@H]4CN[C@H]4[C@H]32)nc1: 40
- c1ccc(CO[C@H]2CC[C@@H]3CC[C@H]4CN[C@@H]4[C@H]32)nc1: 31
- c1ccc(CO[C@H]2CC[C@H]3CC[C@H]4CN[C@H]4[C@@H]32)nc1: 2
- c1ccc(CO[C@H]2CC[C@@H]3CC[C@H]4CN[C@H]4[C@@H]32)nc1: 0

C6H9F3N2O2

- O=[N+]([O-])N1CCC(C(F)(F)F)CC1: 349
- O=[N+]([O-])C1CCN(C(F)(F)F)CC1: 305
- NC(=O)[C@H]1CN(C(F)(F)F)CCO1: 48
- NC(=O)N1CCO[C@H](C(F)(F)F)C1: 45
- O=C(O)N1CCN(C(F)(F)F)CC1: 0